Distorted molecules, calculated positions (Å) and forces (meV/Å, ±9). Atoms in the order of the SMILES, hydrogens last

CCc1cccc(-c2ccc([N+](=O)[O-])cc2)c1:

Energy above the relaxed shape: 514 meV

atom x y z Fx Fy Fz
C1 -3.302 -0.240 -2.921 -1 817 -753
C2 -2.469 1.012 -2.608 1008 -1246 1
C3 -1.989 0.992 -1.195 44 408 1582
C4 -2.836 1.512 -0.148 1895 -1276 -1877
C5 -2.410 1.443 1.136 787 -338 541
C6 -1.171 0.878 1.445 242 382 3334
C7 -0.312 0.395 0.506 -92 -195 -1527
C8 0.995 -0.172 0.826 1383 80 -105
C9 2.117 0.111 -0.007 -433 -1926 2155
C10 3.364 -0.456 0.317 324 1179 -911
C11 3.506 -1.174 1.477 -1269 -618 187
N12 4.783 -1.749 1.822 1345 332 216
O13 5.741 -1.469 1.104 -281 -82 -170
O14 4.893 -2.418 2.840 -504 -122 -4
C15 2.395 -1.460 2.286 2029 -594 724
C16 1.185 -0.967 1.985 -1481 1391 -1317
C17 -0.739 0.467 -0.836 -292 -135 -1220
H18 -4.171 -0.217 -2.301 -597 -309 506
H19 -3.659 -0.199 -3.958 189 -165 200
H20 -2.743 -1.160 -2.758 10 106 36
H21 -1.615 1.031 -3.281 197 4 -35
H22 -2.978 1.926 -2.770 -912 722 -291
H23 -3.771 1.889 -0.415 -1322 662 -270
H24 -2.998 1.822 1.931 -536 299 600
H25 -0.837 0.865 2.554 -646 36 -1956
H26 1.962 0.669 -0.874 42 877 -1165
H27 4.256 -0.251 -0.292 -576 -190 278
H28 2.557 -2.042 3.177 9 -130 59
H29 0.327 -1.124 2.607 -171 -295 280
H30 -0.118 0.062 -1.671 -390 325 900

CC(=O)CCC(=N)C1CC1:

Energy above the relaxed shape: 10110 meV

atom x y z Fx Fy Fz
C1 1.051 -1.642 2.807 5587 6071 3671
C2 1.311 -0.547 1.806 -5669 8600 11320
O3 1.011 0.712 2.032 860 -3844 453
C4 1.684 -0.766 0.627 7652 -7016 -15311
C5 1.213 -0.085 -0.667 362 6713 -1274
C6 -0.366 -0.038 -0.974 8012 -13288 14857
N7 -0.892 -1.001 -0.077 -1678 3746 -4877
C8 -0.767 0.734 -1.813 -12201 9226 -2444
C9 -2.451 1.069 -1.862 149 -8207 3890
C10 -1.714 1.994 -1.234 2801 1502 4677
H11 2.011 -2.068 2.891 1051 -1367 71
H12 0.478 -2.128 2.251 -5571 -5156 -3349
H13 0.854 -1.237 3.810 -865 -313 -761
H14 1.543 -1.878 0.223 679 1447 1735
H15 3.039 -0.613 0.599 -3719 -596 153
H16 1.684 -0.084 -1.798 -200 -1088 3170
H17 1.580 1.093 -0.322 -1492 -2509 -1419
H18 -1.870 -0.973 -0.537 958 -825 1770
H19 -0.431 0.976 -2.633 4128 2348 -7819
H20 -2.864 1.163 -2.711 -2406 1051 -6342
H21 -2.954 0.050 -1.382 1012 3288 -510
H22 -1.724 1.899 -0.109 296 425 -1263
H23 -1.595 3.014 -1.573 255 -206 -394

C#C/C=C\[C@H]1C[C@H]1C:

Energy above the relaxed shape: 1790 meV

atom x y z Fx Fy Fz
C1 -2.078 -1.836 -2.574 19 22 3
C2 -1.585 -0.778 -2.257 -23 -61 -17
C3 -1.015 0.477 -1.899 3 0 14
C4 -0.150 0.641 -0.884 23 73 -36
C5 0.328 -0.437 -0.014 -96 178 109
C6 1.732 -0.375 0.555 -47 326 165
C7 0.561 -0.200 1.466 -129 -3332 115
C8 0.174 0.884 2.293 2526 6499 -4313
H9 -2.505 -2.767 -2.854 -3 13 3
H10 -1.309 1.331 -2.494 2 2 5
H11 0.225 1.640 -0.702 0 4 15
H12 -0.037 -1.419 -0.276 -22 11 31
H13 2.309 0.509 0.322 -25 39 -12
H14 2.296 -1.294 0.587 -11 3 69
H15 0.317 -1.056 2.081 250 -1006 -535
H16 -0.788 1.272 2.276 -2072 -204 541
H17 0.633 1.955 1.490 -1106 -2243 1956
H18 0.787 1.204 3.069 712 -326 1888

CC(=O)[C@](N)(O)Cc1ccc([N+](=O)[O-])cc1:

Energy above the relaxed shape: 10678 meV

atom x y z Fx Fy Fz
C1 -0.264 2.129 -3.371 -7594 8181 -5843
C2 0.605 1.270 -3.034 3422 -8373 9528
O3 1.343 0.617 -3.620 4704 -2375 -6358
C4 0.671 0.537 -1.533 2076 6309 2441
N5 0.725 1.875 -0.504 692 2826 -17891
O6 1.937 -0.020 -1.328 1306 -1863 -3278
C7 -0.409 -0.340 -1.093 -3743 3215 -5810
C8 -0.357 -0.613 0.251 -3849 397 3479
C9 -1.339 -0.006 1.212 3062 -701 -6273
C10 -1.269 -0.478 2.398 -4525 5179 6231
C11 -0.295 -1.306 2.758 -8716 4449 13506
N12 -0.541 -1.878 4.230 -4237 6296 3031
O13 0.100 -2.684 4.701 5661 -6534 -195
O14 -1.317 -1.328 5.158 -197 988 -4110
C15 0.338 -1.955 2.027 9805 -12255 -7142
C16 0.295 -1.655 0.686 -69 544 2896
H17 0.064 3.171 -3.043 -437 -1059 -935
H18 -1.253 2.033 -2.948 -29 -283 618
H19 -0.472 1.928 -4.565 739 1392 2648
H20 0.710 1.657 0.293 321 -4186 14632
H21 1.626 2.321 -0.835 -1484 -802 1242
H22 2.355 -0.394 -2.260 -2035 1632 3130
H23 -0.390 -1.144 -1.842 -311 -367 723
H24 -1.440 0.320 -1.306 2384 -1770 261
H25 -1.946 0.702 0.752 -1318 1188 42
H26 -1.924 0.111 3.241 1562 -2106 -1864
H27 0.865 -2.992 2.356 -989 2842 -597
H28 1.042 -2.123 0.298 3800 -2761 -4113

CC(=O)OC(=O)C(=O)P(C)C:

Energy above the relaxed shape: 237 meV

atom x y z Fx Fy Fz
C1 0.564 2.329 -2.586 -1886 -378 856
C2 0.202 1.112 -1.767 683 -489 -272
O3 -0.818 0.854 -1.192 298 265 -206
O4 1.271 0.190 -1.791 -1088 523 351
C5 1.228 -0.754 -0.781 1166 461 -698
O6 1.642 -1.850 -0.991 -247 -462 103
C7 0.981 -0.235 0.619 -221 1766 575
O8 1.336 0.914 0.912 -378 -1784 -458
P9 0.218 -1.423 1.792 19 64 129
C10 -0.689 -0.176 2.770 -1024 -1124 557
C11 -1.124 -2.078 0.746 215 665 -1777
H12 1.309 2.856 -2.049 939 447 364
H13 -0.334 2.967 -2.623 443 -334 -294
H14 0.914 2.024 -3.549 198 -36 -527
H15 -1.309 0.490 2.179 -92 -59 -155
H16 0.030 0.398 3.294 662 620 603
H17 -1.316 -0.729 3.526 562 608 -768
H18 -1.766 -2.674 1.336 -784 -495 840
H19 -1.705 -1.298 0.207 314 -343 578
H20 -0.744 -2.747 -0.032 221 84 198

CP(C)c1ccc(O)s1:

Energy above the relaxed shape: 167 meV

atom x y z Fx Fy Fz
C1 1.414 -2.171 -0.109 315 856 868
P2 0.878 -0.855 -1.273 680 800 472
C3 -0.630 -1.597 -1.845 -1715 -493 -165
C4 0.196 0.409 -0.148 56 -969 277
C5 0.531 1.724 -0.105 1338 92 -2021
C6 -0.118 2.495 0.847 -621 140 1161
C7 -0.937 1.708 1.617 -490 699 526
O8 -1.752 2.072 2.660 236 -796 -429
S9 -0.942 0.062 1.134 69 144 -151
H10 0.608 -2.439 0.590 298 9 -178
H11 1.707 -3.040 -0.685 183 -149 -8
H12 2.280 -1.754 0.471 -699 -638 -490
H13 -0.419 -2.439 -2.480 302 -477 -283
H14 -1.310 -1.971 -1.053 377 321 -245
H15 -1.189 -0.905 -2.476 7 121 144
H16 1.246 2.127 -0.843 -435 -180 540
H17 0.033 3.550 0.996 -57 117 49
H18 -1.682 3.009 2.816 156 402 -68

CC(C)Cc1cccc(ON=O)c1:

Energy above the relaxed shape: 382 meV

atom x y z Fx Fy Fz
C1 1.208 -2.646 -1.667 12 28 -26
C2 0.934 -1.478 -0.729 0 -1 -5
C3 1.373 -1.810 0.691 -5 22 -20
C4 -0.552 -1.099 -0.782 -11 -37 21
C5 -0.882 0.128 0.021 2 145 -2
C6 -1.567 0.043 1.231 1956 5761 -2144
C7 -1.838 1.186 1.979 42 86 -50
C8 -1.418 2.432 1.537 -1 -4 -18
C9 -0.744 2.513 0.325 -8 -3 38
O10 -0.376 3.773 -0.118 -5 -9 5
N11 1.040 3.786 -0.495 -14 -65 21
O12 1.333 4.831 -0.908 19 70 -28
C13 -0.482 1.385 -0.436 29 -1 -55
H14 0.641 -3.525 -1.355 -9 -16 5
H15 0.923 -2.408 -2.692 8 -8 25
H16 2.266 -2.912 -1.661 -12 -2 -1
H17 1.509 -0.613 -1.074 4 3 0
H18 1.196 -0.977 1.370 4 5 8
H19 0.821 -2.674 1.064 -16 -21 13
H20 2.435 -2.053 0.721 9 -5 -1
H21 -0.836 -0.937 -1.825 -1 3 0
H22 -1.143 -1.943 -0.418 9 3 -10
H23 -1.854 -0.808 1.546 -2010 -5974 2213
H24 -2.371 1.102 2.917 2 -7 -11
H25 -1.605 3.332 2.103 -3 22 10
H26 0.024 1.488 -1.387 -4 4 13

CS(=O)(=O)CC(=C=O)C=O:

Energy above the relaxed shape: 2691 meV

atom x y z Fx Fy Fz
C1 -1.730 -0.230 -0.686 -2052 1406 -8147
S2 -0.984 -1.103 0.436 3749 -5139 3727
O3 -1.900 -1.371 1.559 1064 -42 -1943
O4 -0.133 -2.246 -0.210 -3058 4009 2068
C5 0.182 0.061 1.145 1034 1983 29
C6 1.332 0.455 0.144 -7903 2536 5759
C7 2.112 -0.403 -0.187 7302 -6215 -2795
O8 2.979 -1.097 -0.515 -485 -202 40
C9 1.283 1.713 -0.401 4801 -2411 -3166
O10 0.450 2.481 -0.339 -6451 5580 1642
H11 -2.136 0.721 -0.440 -316 540 1044
H12 -2.558 -0.833 -1.239 1316 721 1358
H13 -1.033 0.035 -1.630 -1012 -803 2314
H14 0.579 -0.457 2.023 -109 -22 -193
H15 -0.248 1.094 1.509 243 -2209 -881
H16 2.019 1.878 -1.145 1877 268 -856